## Calculated electron affinities of radicals (isolated molecules, 298.15 K, ±0.5 kcal/mol)

radical: anion | electron affinity (kcal/mol)
- C#Cc1csc(C[NH])n1: C#Cc1csc(C[NH-])n1 | 35.6
- CC(=O)[C]1COC(F)C1: CC(=O)[C-]1COC(F)C1 | 43.3
- C=CC1CCCC([O])C1: C=CC1CCCC([O-])C1 | 47.9
- [CH2]C(=O)C1COC(F)C1: [CH2-]C(=O)C1COC(F)C1 | 53.1
- C#CCCC([O])OC: C#CCCC([O-])OC | 59.5
- [C]#Cc1csc(CN)n1: [C-]#Cc1csc(CN)n1 | 74.5
- [C]#CCCC(O)OC: [C-]#CCCC(O)OC | 76.3